**Computed electron affinities of radicals (gas phase, 298.15 K, machine-learned potential, ±0.5 kcal/mol)**

radical	anion	electron affinity (kcal/mol)
CC1CCC(C[NH])C1	CC1CCC(C[NH-])C1	19.2